Bond strengths, calculated (isolated molecules, 298.15 K, from a machine-learned potential, ±0.03 eV)

CC(=O)Nc1cc(N)cc(C(F)(F)F)c1

bond	radicals formed	bond dissociation enthalpy (eV)
C-F	CC(=O)Nc1cc(N)cc([C](F)F)c1 + [F]	5.198
C-H	CC(=O)Nc1[c]c(C(F)(F)F)cc(N)c1 + [H]	5.011
C-H	CC(=O)Nc1cc(N)[c]c(C(F)(F)F)c1 + [H]	5.007
C-H	CC(=O)Nc1[c]c(N)cc(C(F)(F)F)c1 + [H]	4.936
C-C	CC(=O)Nc1c[c]cc(N)c1 + F[C](F)F	4.811
C-N	CC([NH])=O + Nc1c[c]cc(C(F)(F)F)c1	4.803
C-N	CC(=O)Nc1c[c]cc(C(F)(F)F)c1 + [NH2]	4.588
C-H	[CH2]C(=O)Nc1cc(N)cc(C(F)(F)F)c1 + [H]	4.248
N-H	CC(=O)[N]c1cc(N)cc(C(F)(F)F)c1 + [H]	4.235
N-H	CC(=O)Nc1cc([NH])cc(C(F)(F)F)c1 + [H]	4.034
C-C	[CH3] + Nc1cc(N[C]=O)cc(C(F)(F)F)c1	3.831
C-N	C[C]=O + [NH]c1cc(N)cc(C(F)(F)F)c1	3.667

CC(=O)Nc1cc(N)cc(C(N)=O)c1

bond	radicals formed	bond dissociation enthalpy (eV)
C-H	CC(=O)Nc1[c]c(N)cc(C(N)=O)c1 + [H]	4.935
C-H	CC(=O)Nc1cc(N)[c]c(C(N)=O)c1 + [H]	4.872
C-H	CC(=O)Nc1[c]c(C(N)=O)cc(N)c1 + [H]	4.834
C-N	CC([NH])=O + NC(=O)c1c[c]cc(N)c1	4.789
N-H	CC(=O)Nc1cc(N)cc(C([NH])=O)c1 + [H]	4.787
C-N	CC(=O)Nc1c[c]cc(C(N)=O)c1 + [NH2]	4.550
C-C	CC(=O)Nc1c[c]cc(N)c1 + N[C]=O	4.388
C-N	CC(=O)Nc1cc(N)cc([C]=O)c1 + [NH2]	4.259
C-H	[CH2]C(=O)Nc1cc(N)cc(C(N)=O)c1 + [H]	4.245
N-H	CC(=O)[N]c1cc(N)cc(C(N)=O)c1 + [H]	4.183
N-H	CC(=O)Nc1cc([NH])cc(C(N)=O)c1 + [H]	3.972
C-C	[CH3] + NC(=O)c1cc(N)cc(N[C]=O)c1	3.824
C-N	C[C]=O + [NH]c1cc(N)cc(C(N)=O)c1	3.628

CC(=O)Nc1cc(N)cc(N(C)C)c1

bond	radicals formed	bond dissociation enthalpy (eV)
C-H	CC(=O)Nc1[c]c(N)cc(N(C)C)c1 + [H]	4.982
C-H	CC(=O)Nc1cc(N)[c]c(N(C)C)c1 + [H]	4.887
C-H	CC(=O)Nc1[c]c(N(C)C)cc(N)c1 + [H]	4.864
C-N	CC([NH])=O + CN(C)c1c[c]cc(N)c1	4.768
C-N	CC(=O)Nc1c[c]cc(N(C)C)c1 + [NH2]	4.499
C-H	[CH2]C(=O)Nc1cc(N)cc(N(C)C)c1 + [H]	4.240
N-H	CC(=O)[N]c1cc(N)cc(N(C)C)c1 + [H]	4.156
C-N	CC(=O)Nc1c[c]cc(N)c1 + C[N]C	4.100
N-H	CC(=O)Nc1cc([NH])cc(N(C)C)c1 + [H]	3.929
C-H	[CH2]N(C)c1cc(N)cc(NC(C)=O)c1 + [H]	3.910
C-C	[CH3] + CN(C)c1cc(N)cc(N[C]=O)c1	3.783
C-N	C[C]=O + CN(C)c1cc([NH])cc(N)c1	3.618
C-N	C[N]c1cc(N)cc(NC(C)=O)c1 + [CH3]	3.018

CC(=O)Nc1cc(O)cc(C(C)C)c1

bond	radicals formed	bond dissociation enthalpy (eV)
C-H	CC(=O)Nc1cc(O)[c]c(C(C)C)c1 + [H]	4.961
C-H	CC(=O)Nc1[c]c(O)cc(C(C)C)c1 + [H]	4.938
C-H	CC(=O)Nc1[c]c(C(C)C)cc(O)c1 + [H]	4.925
C-O	CC(=O)Nc1c[c]cc(C(C)C)c1 + [OH]	4.863
C-N	CC([NH])=O + CC(C)c1c[c]cc(O)c1	4.792
C-H	[CH2]C(C)c1cc(O)cc(NC(C)=O)c1 + [H]	4.403
C-C	CC(=O)Nc1c[c]cc(O)c1 + C[CH]C	4.389
C-H	[CH2]C(=O)Nc1cc(O)cc(C(C)C)c1 + [H]	4.242
N-H	CC(=O)[N]c1cc(O)cc(C(C)C)c1 + [H]	4.175
C-C	[CH3] + CC(C)c1cc(O)cc(N[C]=O)c1	3.815
O-H	CC(=O)Nc1cc([O])cc(C(C)C)c1 + [H]	3.802
C-H	C[C](C)c1cc(O)cc(NC(C)=O)c1 + [H]	3.778
C-N	C[C]=O + CC(C)c1cc([NH])cc(O)c1	3.612
C-C	C[CH]c1cc(O)cc(NC(C)=O)c1 + [CH3]	3.339